Conformers of CN(C)c1cccc(C(C)(C)C)c1, computed (gas phase, atoms numbered as in the SMILES, hydrogens last, machine-learned potential, ±0.4 kJ/mol):

conformer: shape | energy above the lowest (kJ/mol)
1: C1-N2-C4-C5 162°; C7-C8-C9-C10 180° | 0.00
2: C1-N2-C4-C5 -163°; C7-C8-C9-C10 -121° | 0.08
3: C1-N2-C4-C5 -176°; C7-C8-C9-C10 2° | 1.30